Bonds broken and formed, computed (isolated molecules, 298.15 K, bond dissociation enthalpies in kJ/mol, from a machine-learned potential, ±1.9 kJ/mol):

Cc1ccc(C)s1 + hydrogen sulfide, S -> Cc1ccc(S)s1 + methane, C; broken C-C in Cc1ccc(C)s1 452.1, S-H in hydrogen sulfide, S 380.5; formed C-S in Cc1ccc(S)s1 384.9, C-H in methane, C 438.0; ΔH 832.6 - 822.9 = 9.7 kJ/mol

C=C(C)CN=C=S + bromine, BrBr -> S=C=NCBr + C=C(C)Br; broken C-C in C=C(C)CN=C=S 374.0, Br-Br in bromine, BrBr 192.5; formed C-Br in S=C=NCBr 243.7, C-Br in C=C(C)Br 330.6; ΔH 566.5 - 574.3 = -7.8 kJ/mol

CC(CF)N=[N+]=[N-] + hydrogen peroxide, OO -> methanol, CO + [N-]=[N+]=NC(O)CF; broken C-C in CC(CF)N=[N+]=[N-] 345.2, O-O in hydrogen peroxide, OO 209.5; formed C-O in methanol, CO 384.1, C-O in [N-]=[N+]=NC(O)CF 378.6; ΔH 554.7 - 762.7 = -208.0 kJ/mol

C1CN(C2CC2)N=N1 + water, O -> hydroxycyclopropane, OC1CC1 + C1CNN=N1; broken C-N in C1CN(C2CC2)N=N1 367.7, O-H in water, O 496.4; formed C-O in hydroxycyclopropane, OC1CC1 429.6, N-H in C1CNN=N1 385.5; ΔH 864.1 - 815.1 = 49.0 kJ/mol

CN(C)C=NO + chlorine, ClCl -> hydrogen chloride, Cl + CN(C=NO)CCl; broken H-C in CN(C)C=NO 383.9, Cl-Cl in chlorine, ClCl 242.0; formed H-Cl in hydrogen chloride, Cl 431.1, C-Cl in CN(C=NO)CCl 329.9; ΔH 625.9 - 761.0 = -135.1 kJ/mol

CSCO[N+](=O)[O-] + hydrogen, [H][H] -> O=[NH+][O-] + CSCO; broken N-O in CSCO[N+](=O)[O-] 162.0, H-H in hydrogen, [H][H] 435.4; formed N-H in O=[NH+][O-] 294.5, O-H in CSCO 437.5; ΔH 597.4 - 732.0 = -134.6 kJ/mol

carboxycyclobutane, O=C(O)C1CCC1 + ammonia, N -> hydroxylamine, NO + formylcyclobutane, O=CC1CCC1; broken O-C in carboxycyclobutane, O=C(O)C1CCC1 455.9, N-H in ammonia, N 448.6; formed O-N in hydroxylamine, NO 265.9, C-H in formylcyclobutane, O=CC1CCC1 371.3; ΔH 904.5 - 637.2 = 267.3 kJ/mol